## Heats of reaction, computed (gas phase, 298.15 K, ±3 kJ/mol)

reaction                                                                                   type                                heat of reaction (kJ/mol)
CC(N)(O)OC(F)(F)F -> C=C(N)OC(F)(F)F + water (O)                                           loss of water                       84
CC(N)(O)[N+](=O)[O-] + chlorine (ClCl) -> NC(O)(CCl)[N+](=O)[O-] + hydrogen chloride (Cl)  chlorination of a saturated carbon  -105
CC(N)(O)[Si](C)(C)C + chlorine (ClCl) -> C[Si](C)(C)C(N)(O)CCl + hydrogen chloride (Cl)    chlorination of a saturated carbon  -128
CC(N)(O)c1ccco1 + chlorine (ClCl) -> CC(N)(O)c1occc1Cl + hydrogen chloride (Cl)            chlorination of the aromatic ring   -102
CC(N)(O)c1cccs1 + chlorine (ClCl) -> NC(O)(CCl)c1cccs1 + hydrogen chloride (Cl)            chlorination of a saturated carbon  -114
CCC(N)(O)C1CC1 + chlorine (ClCl) -> CCC(N)(O)C1(Cl)CC1 + hydrogen chloride (Cl)            chlorination of a saturated carbon  -128